**Conformers, computed (gas phase, atoms numbered as in the SMILES, hydrogens last, machine-learned potential, ±0.1 kcal/mol)**

**CCO[C@@H](C)c1cc2c(C)c(SC)c(N)c(C)c2nn1**

conformer  shape                                                                                             energy above the lowest (kcal/mol)
1          C1-C2-O3-C4 180°; C2-O3-C4-C5 165°; O3-C4-C6-C7 -31°; C9-C11-S12-C13 72°; C11-C14-N15-H37 158°    0.00
2          C1-C2-O3-C4 173°; C2-O3-C4-C5 72°; O3-C4-C6-C7 -8°; C9-C11-S12-C13 106°; C11-C14-N15-H37 -26°     0.08
3          C1-C2-O3-C4 -83°; C2-O3-C4-C5 162°; O3-C4-C6-C7 -25°; C9-C11-S12-C13 106°; C11-C14-N15-H37 -159°  0.24
4          C1-C2-O3-C4 -176°; C2-O3-C4-C5 172°; O3-C4-C6-C7 112°; C9-C11-S12-C13 106°; C11-C14-N15-H37 -26°  1.48
5          C1-C2-O3-C4 -165°; C2-O3-C4-C5 -54°; O3-C4-C6-C7 22°; C9-C11-S12-C13 104°; C11-C14-N15-H37 -159°  1.84

**[SiH3]C1=C[C@@H](Cc2ccccc2)C1**

conformer  shape                               energy above the lowest (kcal/mol)
1          C3-C4-C5-C6 -69°; C4-C5-C6-C7 -82°  0.00
2          C3-C4-C5-C6 171°; C4-C5-C6-C7 78°   0.09
3          C3-C4-C5-C6 50°; C4-C5-C6-C7 97°    0.51

**COC(C)(C)CN**

conformer  shape                                                  energy above the lowest (kcal/mol)
1          C1-O2-C3-C4 69°; O2-C3-C6-N7 62°; C3-C6-N7-H19 -179°   0.00
2          C1-O2-C3-C4 61°; O2-C3-C6-N7 -58°; C3-C6-N7-H19 -66°   0.06
3          C1-O2-C3-C4 57°; O2-C3-C6-N7 176°; C3-C6-N7-H19 160°   0.87
4          C1-O2-C3-C4 62°; O2-C3-C6-N7 180°; C3-C6-N7-H19 -61°   1.47
5          C1-O2-C3-C4 -56°; O2-C3-C6-N7 172°; C3-C6-N7-H19 164°  1.47

**N#Cc1ccc(C=O)o1**

conformer  shape             energy above the lowest (kcal/mol)
1          C5-C6-C7-O8 0°    0.00
2          C5-C6-C7-O8 180°  1.01

**NS(=O)(=O)[C@@H]1CC[C@H](CCCc2cncnc2)S1**

conformer  shape                                                                                                                          energy above the lowest (kcal/mol)
1          H19-N1-S2-O3 2°; N1-S2-C5-C6 -180°; C7-C8-C9-C10 173°; C8-C9-C10-C11 76°; C9-C10-C11-C12 51°; hydrogen bond N1-H···N16 2.07 Å  0.00
2          H19-N1-S2-O3 -5°; N1-S2-C5-C6 59°; C7-C8-C9-C10 178°; C8-C9-C10-C11 172°; C9-C10-C11-C12 -62°                                  1.39
3          H19-N1-S2-O3 16°; N1-S2-C5-C6 174°; C7-C8-C9-C10 -177°; C8-C9-C10-C11 -57°; C9-C10-C11-C12 -57°                                2.85
4          H19-N1-S2-O3 -174°; N1-S2-C5-C6 171°; C7-C8-C9-C10 -177°; C8-C9-C10-C11 -57°; C9-C10-C11-C12 -57°                              3.12
5          H19-N1-S2-O3 17°; N1-S2-C5-C6 175°; C7-C8-C9-C10 64°; C8-C9-C10-C11 176°; C9-C10-C11-C12 62°                                   3.27

**O=C(O)[C@@H]1C[C@H]1c1ccc([N+](=O)[O-])cc1**

conformer  shape                                                                      energy above the lowest (kcal/mol)
1          O1-C2-O3-H16 0°; O1-C2-C4-C5 31°; C5-C6-C7-C8 31°; C9-C10-N11-O12 0°       0.00
2          O1-C2-O3-H16 0°; O1-C2-C4-C5 31°; C5-C6-C7-C8 -53°; C9-C10-N11-O12 -1°     1.02
3          O1-C2-O3-H16 0°; O1-C2-C4-C5 -148°; C5-C6-C7-C8 -56°; C9-C10-N11-O12 179°  2.10